Enthalpies of homolysis (calculated, isolated molecules, 298.15 K, ±0.5 kcal/mol)

NC(Br)C(=O)NCCO:

bond,radicals formed,enthalpy of homolysis (kcal/mol)
C-Br,N[CH]C(=O)NCCO + [Br],60.0
C-C,[CH2]NC(=O)C(N)Br + [CH2]O,82.4
C-N,[NH2] + O=C([CH]Br)NCCO,85.3
C-C,N[CH]Br + O=[C]NCCO,85.6
C-H,N[C](Br)C(=O)NCCO + [H],87.3
C-H,NC(Br)C(=O)NC[CH]O + [H],93.3
C-H,NC(Br)C(=O)N[CH]CO + [H],93.5
C-O,[CH2]CNC(=O)C(N)Br + [OH],96.3
C-N,[NH]C(=O)C(N)Br + [CH2]CO,99.2
C-N,NC(Br)[C]=O + [NH]CCO,100.3
N-H,[NH]C(Br)C(=O)NCCO + [H],103.8
O-H,NC(Br)C(=O)NCC[O] + [H],106.0
N-H,NC(Br)C(=O)[N]CCO + [H],107.9

NC(Br)C(=O)NCCc1ccccc1:

bond,radicals formed,enthalpy of homolysis (kcal/mol)
C-Br,N[CH]C(=O)NCCc1ccccc1 + [Br],56.9
C-C,[CH2]NC(=O)C(N)Br + [CH2]c1ccccc1,73.7
C-N,[NH2] + O=C([CH]Br)NCCc1ccccc1,85.9
C-C,N[CH]Br + O=[C]NCCc1ccccc1,86.0
C-H,N[C](Br)C(=O)NCCc1ccccc1 + [H],87.0
C-H,NC(Br)C(=O)NC[CH]c1ccccc1 + [H],91.2
C-H,NC(Br)C(=O)N[CH]Cc1ccccc1 + [H],94.2
C-N,[NH]C(=O)C(N)Br + [CH2]Cc1ccccc1,99.9
C-N,NC(Br)[C]=O + [NH]CCc1ccccc1,102.3
N-H,[NH]C(Br)C(=O)NCCc1ccccc1 + [H],104.1
C-C,[CH2]CNC(=O)C(N)Br + [c]1ccccc1,105.3
N-H,NC(Br)C(=O)[N]CCc1ccccc1 + [H],109.8
C-H,NC(Br)C(=O)NCCc1[c]cccc1 + [H],112.4
C-H,NC(Br)C(=O)NCCc1c[c]ccc1 + [H],112.5
C-H,NC(Br)C(=O)NCCc1cc[c]cc1 + [H],112.9

NC(Br)C(=O)NCF:

bond,radicals formed,enthalpy of homolysis (kcal/mol)
C-Br,N[CH]C(=O)NCF + [Br],53.4
C-N,[NH2] + O=C([CH]Br)NCF,83.8
C-C,N[CH]Br + O=[C]NCF,83.8
C-H,N[C](Br)C(=O)NCF + [H],89.9
C-N,NC(Br)[C]=O + [NH]CF,97.3
C-H,NC(Br)C(=O)N[CH]F + [H],100.0
C-N,[NH]C(=O)C(N)Br + [CH2]F,100.3
N-H,[NH]C(Br)C(=O)NCF + [H],102.6
C-F,[CH2]NC(=O)C(N)Br + [F],107.7
N-H,NC(Br)C(=O)[N]CF + [H],108.2

NC(Br)C(=O)NCO:

bond,radicals formed,enthalpy of homolysis (kcal/mol)
C-Br,N[CH]C(=O)NCO + [Br],58.0
C-N,[NH2] + O=C([CH]Br)NCO,84.4
C-H,N[C](Br)C(=O)NCO + [H],85.1
C-C,N[CH]Br + O=[C]NCO,85.2
C-O,[CH2]NC(=O)C(N)Br + [OH],92.2
C-H,NC(Br)C(=O)N[CH]O + [H],96.0
C-N,[NH]C(=O)C(N)Br + [CH2]O,98.2
C-N,NC(Br)[C]=O + [NH]CO,100.3
N-H,[NH]C(Br)C(=O)NCO + [H],103.3
O-H,NC(Br)C(=O)NC[O] + [H],107.4
N-H,NC(Br)C(=O)[N]CO + [H],109.9

NC(Br)C(=O)NCc1ccc(C(F)(F)F)cc1:

bond,radicals formed,enthalpy of homolysis (kcal/mol)
C-Br,N[CH]C(=O)NCc1ccc(C(F)(F)F)cc1 + [Br],56.1
C-H,NC(Br)C(=O)N[CH]c1ccc(C(F)(F)F)cc1 + [H],83.2
C-N,[NH]C(=O)C(N)Br + [CH2]c1ccc(C(F)(F)F)cc1,85.0
C-N,[NH2] + O=C([CH]Br)NCc1ccc(C(F)(F)F)cc1,85.6
C-C,N[CH]Br + O=[C]NCc1ccc(C(F)(F)F)cc1,85.8
C-H,N[C](Br)C(=O)NCc1ccc(C(F)(F)F)cc1 + [H],86.5
C-C,[CH2]NC(=O)C(N)Br + FC(F)(F)c1cc[c]cc1,97.2
C-N,NC(Br)[C]=O + [NH]Cc1ccc(C(F)(F)F)cc1,100.7
N-H,[NH]C(Br)C(=O)NCc1ccc(C(F)(F)F)cc1 + [H],104.0
N-H,NC(Br)C(=O)[N]Cc1ccc(C(F)(F)F)cc1 + [H],108.4
C-C,NC(Br)C(=O)NCc1cc[c]cc1 + F[C](F)F,110.7
C-H,NC(Br)C(=O)NCc1[c]cc(C(F)(F)F)cc1 + [H],113.9
C-H,NC(Br)C(=O)NCc1c[c]c(C(F)(F)F)cc1 + [H],114.2
C-F,NC(Br)C(=O)NCc1ccc([C](F)F)cc1 + [F],119.1

NC(Br)C(=O)NCc1ccccc1:

bond,radicals formed,enthalpy of homolysis (kcal/mol)
C-Br,N[CH]C(=O)NCc1ccccc1 + [Br],60.7
C-H,NC(Br)C(=O)N[CH]c1ccccc1 + [H],85.2
C-N,[NH]C(=O)C(N)Br + [CH2]c1ccccc1,85.3
C-C,N[CH]Br + O=[C]NCc1ccccc1,85.5
C-N,[NH2] + O=C([CH]Br)NCc1ccccc1,85.7
C-H,N[C](Br)C(=O)NCc1ccccc1 + [H],86.8
C-C,[CH2]NC(=O)C(N)Br + [c]1ccccc1,96.8
C-N,NC(Br)[C]=O + [NH]Cc1ccccc1,101.1
N-H,[NH]C(Br)C(=O)NCc1ccccc1 + [H],103.9
N-H,NC(Br)C(=O)[N]Cc1ccccc1 + [H],108.4
C-H,NC(Br)C(=O)NCc1[c]cccc1 + [H],112.6
C-H,NC(Br)C(=O)NCc1c[c]ccc1 + [H],112.7
C-H,NC(Br)C(=O)NCc1cc[c]cc1 + [H],112.9

NC(C(=O)NCBr)C1CCC1:

bond,radicals formed,enthalpy of homolysis (kcal/mol)
C-Br,[CH2]NC(=O)C(N)C1CCC1 + [Br],64.6
C-C,N[CH]C(=O)NCBr + [CH]1CCC1,79.2
C-N,[NH2] + O=C([CH]C1CCC1)NCBr,84.3
C-C,N[CH]C1CCC1 + O=[C]NCBr,85.2
C-H,N[C](C(=O)NCBr)C1CCC1 + [H],86.2
C-H,NC(C(=O)N[CH]Br)C1CCC1 + [H],96.6
C-N,[NH]C(=O)C(N)C1CCC1 + [CH2]Br,99.0
C-N,NC([C]=O)C1CCC1 + [NH]CBr,99.2
C-H,NC([C]1CCC1)C(=O)NCBr + [H],99.4
C-H,NC(C(=O)NCBr)C1C[CH]C1 + [H],100.2
C-H,NC(C(=O)NCBr)C1[CH]CC1 + [H],100.8
N-H,[NH]C(C(=O)NCBr)C1CCC1 + [H],100.9
N-H,NC(C(=O)[N]CBr)C1CCC1 + [H],112.2

NC(C(=O)NCBr)c1ccc(F)cc1:

bond,radicals formed,enthalpy of homolysis (kcal/mol)
C-Br,[CH2]NC(=O)C(N)c1ccc(F)cc1 + [Br],64.4
C-C,N[CH]c1ccc(F)cc1 + O=[C]NCBr,72.9
C-N,[NH2] + O=C([CH]c1ccc(F)cc1)NCBr,74.9
C-H,N[C](C(=O)NCBr)c1ccc(F)cc1 + [H],76.4
C-C,N[CH]C(=O)NCBr + Fc1cc[c]cc1,90.4
C-H,NC(C(=O)N[CH]Br)c1ccc(F)cc1 + [H],96.8
C-N,[NH]C(=O)C(N)c1ccc(F)cc1 + [CH2]Br,99.2
C-N,NC([C]=O)c1ccc(F)cc1 + [NH]CBr,99.6
N-H,[NH]C(C(=O)NCBr)c1ccc(F)cc1 + [H],101.1
N-H,NC(C(=O)[N]CBr)c1ccc(F)cc1 + [H],110.9
C-H,NC(C(=O)NCBr)c1[c]cc(F)cc1 + [H],112.8
C-H,NC(C(=O)NCBr)c1c[c]c(F)cc1 + [H],115.2
C-F,NC(C(=O)NCBr)c1cc[c]cc1 + [F],126.6